Electron affinities of radicals (computed, isolated molecules, 298.15 K, from a machine-learned potential, ±1.8 kJ/mol)

radical: anion; electron affinity (kJ/mol)
- [NH]C1CCCN1: [NH-]C1CCCN1; 100
- NC1CCC[N]1: NC1CCC[N-]1; 87